Bonds broken and formed (calculated, isolated molecules, 298.15 K, bond dissociation enthalpies in kJ/mol, from a machine-learned potential, ±3 kJ/mol)

CSCC(=O)Nc1cccc([N+](=O)[O-])c1 + CCl → C + CSCC(=O)Nc1cccc([N+](=O)[O-])c1Cl
Broken: H-C in CSCC(=O)Nc1cccc([N+](=O)[O-])c1 486, C-Cl in CCl 350
Formed: H-C in C 438, C-Cl in CSCC(=O)Nc1cccc([N+](=O)[O-])c1Cl 392
ΔH = 836 - 830 = 6 kJ/mol